Bonds broken and formed (computed, isolated molecules, 298.15 K, bond dissociation enthalpies in kJ/mol, machine-learned potential, ±3 kJ/mol)

COC(=O)CNc1cccc(C=O)c1 + CCl → CC=O + COC(=O)CNc1cccc(Cl)c1
Broken: C-C in COC(=O)CNc1cccc(C=O)c1 415, C-Cl in CCl 350
Formed: C-C in CC=O 353, C-Cl in COC(=O)CNc1cccc(Cl)c1 407
ΔH = 765 - 760 = 5 kJ/mol